Bond lengths and angles, calculated (isolated molecules, atoms numbered as in the SMILES, hydrogens last)

C[Si](C)(C)CC(=O)[C@H](O)c1ccccc1:

{"bond": "C1-Si2", "length_angstrom": 1.862}
{"bond": "Si2-C3", "length_angstrom": 1.866}
{"bond": "Si2-C4", "length_angstrom": 1.861}
{"bond": "Si2-C5", "length_angstrom": 1.904}
{"bond": "C5-C6", "length_angstrom": 1.488}
{"bond": "C6=O7", "length_angstrom": 1.217}
{"bond": "C6-C8", "length_angstrom": 1.536}
{"bond": "C8-O9", "length_angstrom": 1.398}
{"bond": "C8-C10", "length_angstrom": 1.514}
{"bond": "C10:C11", "length_angstrom": 1.393}
{"bond": "C11:C12", "length_angstrom": 1.390}
{"bond": "C12:C13", "length_angstrom": 1.391}
{"bond": "C13:C14", "length_angstrom": 1.391}
{"bond": "C14:C15", "length_angstrom": 1.391}
{"bond": "C15:C10", "length_angstrom": 1.393}

{"angle": "C1-Si2-C3", "value_degrees": 111.1}
{"angle": "C1-Si2-C4", "value_degrees": 110.4}
{"angle": "C1-Si2-C5", "value_degrees": 107.7}
{"angle": "C3-Si2-C4", "value_degrees": 110.4}
{"angle": "C3-Si2-C5", "value_degrees": 106.1}
{"angle": "C4-Si2-C5", "value_degrees": 111.1}
{"angle": "Si2-C5-C6", "value_degrees": 114.0}
{"angle": "C5-C6-O7", "value_degrees": 122.8}
{"angle": "C5-C6-C8", "value_degrees": 119.1}
{"angle": "O7-C6-C8", "value_degrees": 118.1}
{"angle": "C6-C8-O9", "value_degrees": 109.1}
{"angle": "C6-C8-C10", "value_degrees": 110.7}
{"angle": "O9-C8-C10", "value_degrees": 111.8}
{"angle": "C8-C10-C11", "value_degrees": 119.8}

Cc1ccc([C@H](O)C(=O)CC(F)F)cc1:

{"bond": "C1-C2", "length_angstrom": 1.502}
{"bond": "C2:C3", "length_angstrom": 1.393}
{"bond": "C3:C4", "length_angstrom": 1.392}
{"bond": "C4:C5", "length_angstrom": 1.390}
{"bond": "C5-C6", "length_angstrom": 1.511}
{"bond": "C6-O7", "length_angstrom": 1.398}
{"bond": "C6-C8", "length_angstrom": 1.523}
{"bond": "C8=O9", "length_angstrom": 1.212}
{"bond": "C8-C10", "length_angstrom": 1.510}
{"bond": "C10-C11", "length_angstrom": 1.505}
{"bond": "C11-F12", "length_angstrom": 1.360}
{"bond": "C11-F13", "length_angstrom": 1.358}
{"bond": "C5:C14", "length_angstrom": 1.394}
{"bond": "C14:C15", "length_angstrom": 1.388}
{"bond": "C15:C2", "length_angstrom": 1.397}

{"angle": "C1-C2-C3", "value_degrees": 121.0}
{"angle": "C1-C2-C15", "value_degrees": 120.7}
{"angle": "C3-C2-C15", "value_degrees": 118.3}
{"angle": "C2-C3-C4", "value_degrees": 120.9}
{"angle": "C3-C4-C5", "value_degrees": 120.5}
{"angle": "C4-C5-C6", "value_degrees": 121.1}
{"angle": "C4-C5-C14", "value_degrees": 119.1}
{"angle": "C6-C5-C14", "value_degrees": 119.8}
{"angle": "C5-C6-O7", "value_degrees": 111.9}
{"angle": "C5-C6-C8", "value_degrees": 109.6}
{"angle": "O7-C6-C8", "value_degrees": 109.7}
{"angle": "C6-C8-O9", "value_degrees": 120.0}
{"angle": "C6-C8-C10", "value_degrees": 118.1}
{"angle": "O9-C8-C10", "value_degrees": 121.9}

Cc1ccc([C@H](O)C(=O)CCC(=O)O)cc1:

{"bond": "C1-C2", "length_angstrom": 1.502}
{"bond": "C2:C3", "length_angstrom": 1.392}
{"bond": "C3:C4", "length_angstrom": 1.393}
{"bond": "C4:C5", "length_angstrom": 1.389}
{"bond": "C5-C6", "length_angstrom": 1.511}
{"bond": "C6-O7", "length_angstrom": 1.400}
{"bond": "C6-C8", "length_angstrom": 1.524}
{"bond": "C8=O9", "length_angstrom": 1.213}
{"bond": "C8-C10", "length_angstrom": 1.509}
{"bond": "C10-C11", "length_angstrom": 1.515}
{"bond": "C11-C12", "length_angstrom": 1.503}
{"bond": "C12=O13", "length_angstrom": 1.204}
{"bond": "C12-O14", "length_angstrom": 1.345}
{"bond": "C5:C15", "length_angstrom": 1.395}
{"bond": "C15:C16", "length_angstrom": 1.387}
{"bond": "C16:C2", "length_angstrom": 1.398}

{"angle": "C1-C2-C3", "value_degrees": 121.1}
{"angle": "C1-C2-C16", "value_degrees": 120.6}
{"angle": "C3-C2-C16", "value_degrees": 118.2}
{"angle": "C2-C3-C4", "value_degrees": 120.9}
{"angle": "C3-C4-C5", "value_degrees": 120.5}
{"angle": "C4-C5-C6", "value_degrees": 121.1}
{"angle": "C4-C5-C15", "value_degrees": 119.0}
{"angle": "C6-C5-C15", "value_degrees": 119.9}
{"angle": "C5-C6-O7", "value_degrees": 111.6}
{"angle": "C5-C6-C8", "value_degrees": 110.1}
{"angle": "O7-C6-C8", "value_degrees": 109.6}
{"angle": "C6-C8-O9", "value_degrees": 119.6}
{"angle": "C6-C8-C10", "value_degrees": 118.2}
{"angle": "O9-C8-C10", "value_degrees": 122.2}

Cc1ccc([C@H](O)C(=O)CCO)cc1:

{"bond": "C1-C2", "length_angstrom": 1.503}
{"bond": "C2:C3", "length_angstrom": 1.395}
{"bond": "C3:C4", "length_angstrom": 1.389}
{"bond": "C4:C5", "length_angstrom": 1.392}
{"bond": "C5-C6", "length_angstrom": 1.512}
{"bond": "C6-O7", "length_angstrom": 1.399}
{"bond": "C6-C8", "length_angstrom": 1.529}
{"bond": "C8=O9", "length_angstrom": 1.217}
{"bond": "C8-C10", "length_angstrom": 1.504}
{"bond": "C10-C11", "length_angstrom": 1.518}
{"bond": "C11-O12", "length_angstrom": 1.414}
{"bond": "C5:C13", "length_angstrom": 1.391}
{"bond": "C13:C14", "length_angstrom": 1.390}
{"bond": "C14:C2", "length_angstrom": 1.394}

{"angle": "C1-C2-C3", "value_degrees": 121.0}
{"angle": "C1-C2-C14", "value_degrees": 120.8}
{"angle": "C3-C2-C14", "value_degrees": 118.2}
{"angle": "C2-C3-C4", "value_degrees": 121.2}
{"angle": "C3-C4-C5", "value_degrees": 120.2}
{"angle": "C4-C5-C6", "value_degrees": 120.1}
{"angle": "C4-C5-C13", "value_degrees": 119.0}
{"angle": "C6-C5-C13", "value_degrees": 120.8}
{"angle": "C5-C6-O7", "value_degrees": 111.9}
{"angle": "C5-C6-C8", "value_degrees": 110.1}
{"angle": "O7-C6-C8", "value_degrees": 109.5}
{"angle": "C6-C8-O9", "value_degrees": 118.8}
{"angle": "C6-C8-C10", "value_degrees": 118.8}
{"angle": "O9-C8-C10", "value_degrees": 122.5}

Cc1ccc(CC(=O)[C@H](O)C(C)C)cc1:

{"bond": "C1-C2", "length_angstrom": 1.502}
{"bond": "C2:C3", "length_angstrom": 1.393}
{"bond": "C3:C4", "length_angstrom": 1.392}
{"bond": "C4:C5", "length_angstrom": 1.391}
{"bond": "C5-C6", "length_angstrom": 1.508}
{"bond": "C6-C7", "length_angstrom": 1.514}
{"bond": "C7=O8", "length_angstrom": 1.214}
{"bond": "C7-C9", "length_angstrom": 1.521}
{"bond": "C9-O10", "length_angstrom": 1.405}
{"bond": "C9-C11", "length_angstrom": 1.536}
{"bond": "C11-C12", "length_angstrom": 1.523}
{"bond": "C11-C13", "length_angstrom": 1.524}
{"bond": "C5:C14", "length_angstrom": 1.396}
{"bond": "C14:C15", "length_angstrom": 1.388}
{"bond": "C15:C2", "length_angstrom": 1.396}

{"angle": "C1-C2-C3", "value_degrees": 121.1}
{"angle": "C1-C2-C15", "value_degrees": 120.8}
{"angle": "C3-C2-C15", "value_degrees": 118.1}
{"angle": "C2-C3-C4", "value_degrees": 121.0}
{"angle": "C3-C4-C5", "value_degrees": 120.7}
{"angle": "C4-C5-C6", "value_degrees": 121.7}
{"angle": "C4-C5-C14", "value_degrees": 118.4}
{"angle": "C6-C5-C14", "value_degrees": 119.8}
{"angle": "C5-C6-C7", "value_degrees": 111.9}
{"angle": "C6-C7-O8", "value_degrees": 121.7}
{"angle": "C6-C7-C9", "value_degrees": 118.8}
{"angle": "O8-C7-C9", "value_degrees": 119.5}
{"angle": "C7-C9-O10", "value_degrees": 109.5}
{"angle": "C7-C9-C11", "value_degrees": 111.7}